**Geometry (computed, isolated molecules, Å, at the energy minimum)**

12
C4H2BrF3N2
F -1.8654 1.8737 -0.2543
F -0.4884 2.3388 1.3404
C -0.5762 1.8304 0.1103
H -0.0202 -2.6786 -0.4135
Br 2.8088 -2.2068 0.4884
N 0.1363 -1.7059 -0.2210
C 1.3049 -1.1569 0.2035
H -1.7837 -0.8243 -0.6455
C -0.7684 -0.6793 -0.3283
C -0.0732 0.4331 0.0443
N 1.2266 0.1297 0.3769
F 0.0990 2.6460 -0.7012
SMILES: FC(F)(F)c1c[nH]c(Br)n1